**Bond strengths, computed (gas phase, 298.15 K, some bonds left out, machine-learned potential, ±0.5 kcal/mol)**

O=CC1CCCCCC1:

bond	radicals formed	bond dissociation enthalpy (kcal/mol)
C-C	[CH]=O + [CH]1CCCCCC1	80.2
C-H	O=[C]C1CCCCCC1 + [H]	89.1
C-H	O=C[C]1CCCCCC1 + [H]	83.7
C-H	O=CC1[CH]CCCCC1 + [H]	96.2
C-H	O=CC1C[CH]CCCC1 + [H]	96.2
C-H	O=CC1CC[CH]CCC1 + [H]	96.1

O=NOCC(F)F:

bond	radicals formed	bond dissociation enthalpy (kcal/mol)
N-O	[N]=O + [O]CC(F)F	40.9
C-O	[O]N=O + [CH2]C(F)F	58.6
C-C	[CH2]ON=O + F[CH]F	90.3
C-F	O=NOC[CH]F + [F]	119.2
C-H	O=NOC[C](F)F + [H]	101.4